Computed reaction enthalpies from bond strengths (isolated molecules, 298.15 K, bond dissociation enthalpies in kcal/mol, machine-learned potential, ±0.5 kcal/mol):

O=CC1C=CC2=CC=CC21 + ammonia, N -> NC(=O)C1C=CC2=CC=CC21 + hydrogen, [H][H]: ΔH -6.3 kcal/mol
  broken: C-H in O=CC1C=CC2=CC=CC21 90.0, N-H in ammonia, N 107.2
  formed: C-N in NC(=O)C1C=CC2=CC=CC21 99.4, H-H in hydrogen, [H][H] 104.1